Car of single atoms of Cl, Na and O, Na8Cl8O9, computed:

Start (Å):
O -7.05 -0.20 0.03
Cl -2.95 0.02 0.09
O -0.82 -0.08 0.09
Na 1.24 0.07 -0.16
Cl 3.30 -0.05 -0.08
O 5.34 -0.00 -0.12
Na 7.02 0.38 -0.02
Cl 7.12 2.52 0.03
O 5.15 2.82 -0.00
Na 3.25 3.04 0.06
Cl 2.47 4.97 0.07
O 0.80 5.57 -0.09
Na -1.21 5.56 0.03
Cl -3.01 5.08 0.09
O -3.91 3.29 -0.08
Na -5.62 2.92 0.01
Cl -6.97 2.13 0.04
O -2.13 -2.14 -0.00
Na -6.11 -2.09 0.09
Cl -5.17 -3.79 0.00
O -3.30 -3.94 -0.02
Na 6.03 -2.06 0.02
Cl 2.29 -2.09 0.04
O 3.24 -3.82 -0.01
Na 5.13 -3.74 -0.08

Relaxed: Na8Cl8O7 and O2 (oxygen)
Energy released: 3777 kJ/mol, ±2%

Heated to 2200 K, 1.5 ps at each temperature: Na6Cl6O4, Na2Cl2O2, O2 and O

* * *

Heart of single atoms of O, O20:

Start (Å):
O (-0.07, 1.40, 0.01); O (0.70, 2.56, -0.04); O (1.83, 3.19, 0.04); O (3.20, 3.20, 0.04); O (4.18, 2.27, -0.07); O (4.48, 1.01, -0.10); O (4.09, -0.19, -0.11); O (3.23, -1.29, 0.07); O (2.18, -2.15, 0.03); O (1.19, -3.13, -0.10); O (0.29, -4.15, 0.00); O (-1.22, -3.05, 0.06); O (-2.08, -2.13, -0.06); O (-3.16, -1.23, -0.04); O (-4.06, -0.29, -0.02); O (-4.46, 1.02, -0.03); O (-4.08, 2.25, -0.03); O (-3.05, 3.06, -0.01); O (-1.72, 3.29, -0.04); O (-0.58, 2.57, 0.02)

Relaxed: 2 O3 and 7 O2
Energy released: 4282 kJ/mol, ±2%

Relaxed positions (Å):
O 0.18 1.81 -0.02
O 1.01 2.99 -0.05
O 3.61 4.34 0.09
O 4.82 4.72 0.13
O 5.71 3.84 -0.07
O 6.86 0.89 -0.10
O 5.92 0.13 -0.09
O 4.20 -2.35 0.23
O 3.32 -3.18 0.19
O 1.32 -5.42 -0.09
O 0.71 -6.46 -0.01
O -1.92 -4.55 0.06
O -2.73 -3.67 -0.07
O -5.07 -1.71 -0.07
O -6.13 -1.14 -0.05
O -6.89 1.90 -0.11
O -6.58 3.07 -0.11
O -4.04 5.24 -0.05
O -3.00 4.63 -0.14
O -0.42 3.11 -0.01

Heated to 2200 K, 1.5 ps at each temperature: 9 O2 and 2 O

* * *

Ladder of single atoms of H and N, H8N8:

Start (Å):
H (0.07, 0.88, -0.07); H (0.02, 1.87, -0.01); H (-0.03, 2.72, -0.02); H (-0.01, 3.78, -0.04); H (0.04, 4.73, 0.12); H (-0.08, 5.63, 0.04); N (1.93, 0.05, -0.05); N (1.94, 0.87, -0.00); N (1.86, 1.89, 0.04); N (1.91, 2.86, -0.09); N (1.97, 3.71, 0.10); N (2.02, 4.60, -0.07); N (1.93, 5.65, 0.04); H (0.93, 1.11, -0.01); N (0.92, 2.89, -0.04); H (1.01, 4.75, 0.03)

Relaxed: HN3, N3, HN2 and 3 H2
Energy released: 9059 kJ/mol, ±2%

Relaxed positions (Å):
H (-0.00, -0.27, 1.30); H (-1.03, 2.64, -1.08); H (-0.91, 2.25, -0.46); H (1.34, 3.35, -0.12); H (-1.97, 5.52, -0.69); H (-2.17, 6.14, -1.04); N (2.86, -0.02, -0.65); N (3.21, 0.10, 0.47); N (3.55, 0.23, 1.59); N (3.20, 3.27, 0.64); N (2.51, 3.80, 1.45); N (1.15, 5.58, -1.00); N (2.24, 5.93, -1.27); H (0.34, 0.39, 1.34); N (1.75, 2.76, 0.61); H (0.37, 6.27, -1.15)

Heated to 2200 K, 1.5 ps at each temperature: N3, 3 H2 (hydrogen), HN, 2 N2 (nitrogen) and H

* * *

Star of single atoms of Al and O, Al10O11:

Start (Å):
O (0.03, 6.67, -0.04); Al (-0.68, 4.79, -0.07); O (-1.13, 3.05, 0.03); Al (-1.73, 1.34, 0.03); O (-2.37, -0.69, -0.14); Al (-2.99, -2.44, -0.05); O (-3.55, -4.28, 0.01); Al (-1.76, -3.74, -0.07); O (-0.11, -2.66, -0.09); Al (1.25, -1.61, -0.08); O (2.93, -0.41, -0.08); Al (4.44, 0.67, 0.06); O (6.00, 1.77, 0.06); Al (2.77, 2.07, -0.03); O (0.83, 2.16, 0.10); Al (-2.97, 2.17, 0.03); O (-4.83, 2.10, 0.05); Al (-4.45, 0.68, 0.06); O (1.71, -3.81, 0.04); Al (3.26, -4.85, -0.07); O (2.86, -2.34, 0.01)

Relaxed: Al7O8 and Al3O3
Energy released: 1119 kcal/mol, ±2%

* * *

Table of single atoms of C and O, C18O4:

Start (Å):
C -2.76 -1.84 0.01
C -1.48 -1.79 0.04
C -0.09 -1.71 0.04
C 1.17 -1.87 0.10
C 2.64 -1.92 0.03
C 2.67 -0.82 0.04
C 2.71 0.51 -0.12
C 2.75 1.80 -0.04
C 1.42 1.77 -0.04
C 0.12 1.90 -0.00
C -1.18 1.84 0.03
C -2.58 1.87 -0.11
C -2.83 0.80 0.11
C -2.82 -0.44 -0.03
O -2.78 -1.82 -1.40
O -2.84 -1.74 -2.91
C -2.70 1.85 -1.38
C -2.75 1.87 -2.70
O 2.76 -1.93 -1.34
O 2.72 -1.85 -2.77
C 2.89 1.89 -1.34
C 2.73 1.87 -2.77

Relaxed: C18 and 2 O2 (oxygen)
Energy released: 618 kcal/mol, ±2%

Relaxed positions (Å):
C (-2.13, -1.98, 0.30); C (-1.23, -2.58, 0.93); C (-0.08, -2.89, 1.49); C (1.10, -2.34, 1.60); C (2.06, -1.54, 1.49); C (2.58, -0.40, 1.03); C (2.83, 0.69, 0.51); C (2.63, 1.88, -0.21); C (1.34, 1.97, -0.67); C (0.12, 1.92, -1.05); C (-1.09, 1.72, -1.35); C (-2.40, 1.37, -1.62); C (-2.71, 0.11, -1.04); C (-2.54, -0.93, -0.41); O (-1.91, -2.27, -3.33); O (-1.22, -2.81, -4.16); C (-3.22, 2.18, -2.36); C (-3.98, 2.93, -3.04); O (0.95, -2.30, -1.68); O (0.71, -1.12, -1.78); C (3.55, 2.87, -0.48); C (4.40, 3.78, -0.72)

* * *

Table of single atoms of Ca and F, Ca11F10:

Start (Å):
Ca (-2.51, -3.08, -0.04); F (-0.19, -3.11, -0.03); Ca (2.03, -3.18, 0.03); F (4.27, -3.12, -0.01); Ca (4.77, -1.28, 0.03); F (4.69, 0.83, -0.02); Ca (4.80, 3.17, -0.02); F (2.44, 3.14, 0.07); Ca (0.20, 3.14, -0.02); F (-1.99, 3.27, -0.03); Ca (-4.26, 3.16, -0.01); F (-4.76, 1.27, 0.05); Ca (-4.70, -0.89, -0.04); F (-4.76, -3.18, -2.33); Ca (-4.74, -3.15, -4.73); F (-4.66, 3.18, -2.42); Ca (-4.70, 3.15, -4.73); F (4.69, -3.17, -2.49); Ca (4.73, -3.13, -4.79); F (4.75, 3.05, -2.34); Ca (4.78, 3.19, -4.75)

Relaxed: Ca11F10
Energy released: 283 kcal/mol, ±2%